## Conformers, calculated (isolated molecules, atoms numbered as in the SMILES, hydrogens last, machine-learned potential, ±0.004 eV)

### CO[C@H]1C=C[C@H](B(O)O)C=C1

conformer: shape, energy above the lowest (eV)
1: C1-O2-C3-C4 -64°; C5-C6-B7-O8 157°; C6-B7-O8-H19 176°; C6-B7-O9-H20 2°, 0.000
2: C1-O2-C3-C4 79°; C5-C6-B7-O8 80°; C6-B7-O8-H19 -177°; C6-B7-O9-H20 -2°, 0.044
3: C1-O2-C3-C4 -63°; C5-C6-B7-O8 154°; C6-B7-O8-H19 -3°; C6-B7-O9-H20 3°, 0.116
4: C1-O2-C3-C4 75°; C5-C6-B7-O8 32°; C6-B7-O8-H19 177°; C6-B7-O9-H20 -177°, 0.244

### CO[C@H]1C=C[C@H](C#N)C=C1

1: C1-O2-C3-C4 -63°, 0.000
2: C1-O2-C3-C4 158°, 0.035

### CO[C@H]1C=C[C@@H](C(N)=O)C=C1

1: C1-O2-C3-C4 171°; C5-C6-C7-N8 51°; C6-C7-N8-H19 6°; hydrogen bond N8-H···O2 2.15 Å, 0.000
2: C1-O2-C3-C4 -65°; C5-C6-C7-N8 93°; C6-C7-N8-H19 -4°, 0.028
3: C1-O2-C3-C4 -66°; C5-C6-C7-N8 -148°; C6-C7-N8-H19 9°, 0.106
4: C1-O2-C3-C4 76°; C5-C6-C7-N8 -164°; C6-C7-N8-H19 -174°, 0.191